# Conformers (calculated, gas phase, atoms numbered as in the SMILES, hydrogens last, from a machine-learned potential, ±0.4 kJ/mol)

## C=C[C@@H]1CCC=C[C@@H]1Br

conformer: shape | energy above the lowest (kJ/mol)
- 1: C1-C2-C3-C4 -123° | 0.0
- 2: C1-C2-C3-C4 -2° | 2.8
- 3: C1-C2-C3-C4 -104° | 7.9
- 4: C1-C2-C3-C4 141° | 8.4
- 5: C1-C2-C3-C4 -28° | 13.6

## C=C[C@@H]1CCC=C[C@H]1Br

- 1: C1-C2-C3-C4 -117° | 0.0
- 2: C1-C2-C3-C4 113° | 1.5
- 3: C1-C2-C3-C4 -119° | 1.7
- 4: C1-C2-C3-C4 4° | 2.1
- 5: C1-C2-C3-C4 -20° | 4.9

## C=C[C@@H]1CCC=C[C@@H]1C#CC

- 1: C1-C2-C3-C4 -121° | 0.0
- 2: C1-C2-C3-C4 2° | 3.4
- 3: C1-C2-C3-C4 -108° | 4.4
- 4: C1-C2-C3-C4 133° | 6.7
- 5: C1-C2-C3-C4 -24° | 7.9

## C=C[C@@H]1CCC=C[C@@H]1C(F)F

- 1: C1-C2-C3-C4 -120°; C7-C8-C9-F10 60° | 0.0
- 2: C1-C2-C3-C4 -129°; C7-C8-C9-F10 -64° | 5.1
- 3: C1-C2-C3-C4 7°; C7-C8-C9-F10 -59° | 5.6
- 4: C1-C2-C3-C4 -110°; C7-C8-C9-F10 -48° | 6.7
- 5: C1-C2-C3-C4 -123°; C7-C8-C9-F10 51° | 8.7